Reaction enthalpies from bond strengths, calculated (isolated molecules, 298.15 K, bond dissociation enthalpies in kJ/mol, machine-learned potential, ±2 kJ/mol):

C=C(C)CC(C)CC=O + ammonia, N -> methylamine, CN + C=C(C)CCCC=O; broken C-C in C=C(C)CC(C)CC=O 371, N-H in ammonia, N 449; formed C-N in methylamine, CN 352, C-H in C=C(C)CCCC=O 414; ΔH 820 - 766 = 54 kJ/mol